**Electron affinities of radicals (calculated, isolated molecules, 298.15 K, ±2 kJ/mol)**

radical,anion,electron affinity (kJ/mol)
[NH]c1ccc(C=C=O)cc1,[NH-]c1ccc(C=C=O)cc1,161.3
C=CC1CC[C](C=O)CC1,C=CC1CC[C-](C=O)CC1,162.8
CC(=O)N[C](O)C(=O)OCC(=O)O,CC(=O)N[C-](O)C(=O)OCC(=O)O,198.6
C=CC[CH]C(=O)OC(C=C)CC(C)=O,C=CC[CH-]C(=O)OC(C=C)CC(C)=O,205.1
[CH2]C(=O)CC(C=C)OC(=O)CCC=C,C=CCCC(=O)OC(C=C)CC([CH2-])=O,206.5
CC(C)([CH]S(C)(=O)=O)Cc1ccccc1,CC(C)([CH-]S(C)(=O)=O)Cc1ccccc1,209.6
CC(=O)NC(O)C(=O)O[CH]C(=O)O,CC(=O)NC(O)C(=O)O[CH-]C(=O)O,209.7
C=CCCC(=O)OC([CH]C(C)=O)C=C,C=CCCC(=O)OC(C=C)[CH-]C(C)=O,220.9
[CH2]S(=O)(=O)CC(C)(C)Cc1ccccc1,[CH2-]S(=O)(=O)CC(C)(C)Cc1ccccc1,230.9
[CH2]C(=O)NC(O)C(=O)OCC(=O)O,[CH2-]C(=O)NC(O)C(=O)OCC(=O)O,283.8
[C]#Cc1ccc(OC)cn1,[C-]#Cc1ccc(OC)cn1,308.1
COc1cc([S])nc(F)n1,COc1cc([S-])nc(F)n1,311.1
CC(=O)NC([O])C(=O)OCC(=O)O,CC(=O)NC([O-])C(=O)OCC(=O)O,346.1
[O]C(=O)c1cc(Br)ccn1,O=C([O-])c1cc(Br)ccn1,365.7
CC(=O)[N]C(O)C(=O)OCC(=O)O,CC(=O)[N-]C(O)C(=O)OCC(=O)O,391.7
CC(=O)NC(O)C(=O)OCC([O])=O,CC(=O)NC(O)C(=O)OCC(=O)[O-],437.0